Calculated conformers of CC(=O)c1c[nH]c2cc(Cl)ccc12 (gas phase, atoms numbered as in the SMILES, hydrogens last, ±0.1 kcal/mol)

| conformer | shape | relative energy (kcal/mol) |
| --- | --- | --- |
| 1 | C1-C2-C4-C5 0° | 0.00 |
| 2 | C1-C2-C4-C5 -180° | 1.09 |